Relaxed molecules, computed positions (bohr). Atoms in the order of the SMILES, hydrogens last

# CS[C@H]1CO[C@H](OO)C1

atom,x (bohr),y (bohr),z (bohr)
C1,0.527,-4.481,1.377
S2,1.913,-2.325,3.619
C3,1.315,0.698,2.139
C4,2.508,1.006,-0.470
O5,0.605,0.181,-2.200
C6,-1.730,1.037,-1.267
O7,-2.247,3.504,-2.129
O8,-2.598,3.327,-4.832
C9,-1.491,1.244,1.602
H10,-1.477,-4.106,1.122
H11,1.481,-4.405,-0.438
H12,0.748,-6.355,2.190
H13,2.104,2.050,3.473
H14,4.175,-0.154,-0.760
H15,2.970,2.990,-0.819
H16,-3.174,-0.242,-1.976
H17,-0.894,2.951,-5.374
H18,-2.735,-0.073,2.567
H19,-1.999,3.152,2.181

Angles: C1–S2–C3 102°, S2–C3–C4 114°, S2–C3–C9 114°, C4–C3–C9 102°, C3–C4–O5 105°, C4–O5–C6 107°, O5–C6–O7 111°, O5–C6–C9 107°, O7–C6–C9 106°, C6–O7–O8 107°, C3–C9–C6 104°

# O=NOCC(F)F

atom,x (bohr),y (bohr),z (bohr)
O1,-0.659,5.464,1.946
N2,0.351,3.866,0.816
O3,-1.418,1.923,0.108
C4,-0.114,-0.011,-1.219
C5,0.322,-2.251,0.491
F6,1.661,-4.009,-0.806
F7,-1.909,-3.309,1.152
H8,1.701,0.692,-1.891
H9,-1.277,-0.589,-2.810
H10,1.344,-1.776,2.213

Double bond: O1=N2

Angles: O1–N2–O3 111°, N2–O3–C4 109°, O3–C4–C5 110°, C4–C5–F6 108°, C4–C5–F7 110°, F6–C5–F7 108°

# CC(C)P(=O)(O)O

atom,x (bohr),y (bohr),z (bohr)
C1,0.085,0.818,3.166
C2,1.000,0.356,0.466
C3,2.421,-2.146,0.245
P4,-1.629,0.388,-1.667
O5,-3.623,-1.489,-1.281
O6,-2.558,3.241,-1.482
O7,-0.339,0.199,-4.385
H8,-1.218,-0.669,3.744
H9,-0.874,2.627,3.347
H10,1.692,0.802,4.454
H11,2.231,1.908,-0.123
H12,4.011,-2.156,1.551
H13,3.144,-2.444,-1.657
H14,1.186,-3.720,0.728
H15,-4.355,3.357,-1.720
H16,-1.172,-1.071,-5.382

Double bond: P4=O5

Angles: C1–C2–C3 111°, C1–C2–P4 110°, C3–C2–P4 110°, C2–P4–O5 118°, C2–P4–O6 102°, C2–P4–O7 104°, O5–P4–O6 114°, O5–P4–O7 113°, O6–P4–O7 104°

# O=C[C@H](Cc1ccncc1)C(F)(F)F

atom,x (bohr),y (bohr),z (bohr)
O1,-0.041,-4.789,1.096
C2,-0.008,-3.277,2.792
C3,1.190,-0.671,2.549
C4,1.985,-0.057,-0.160
C5,-0.253,0.659,-1.759
C6,-1.424,-1.049,-3.375
C7,-3.511,-0.263,-4.766
N8,-4.491,2.059,-4.650
C9,-3.353,3.690,-3.099
C10,-1.260,3.089,-1.633
C11,3.397,-0.486,4.366
F12,4.334,1.857,4.443
F13,5.279,-2.033,3.712
F14,2.701,-1.094,6.722
H15,-0.867,-3.707,4.637
H16,-0.191,0.706,3.234
H17,2.944,-1.692,-0.960
H18,3.319,1.512,-0.121
H19,-0.737,-2.965,-3.536
H20,-4.447,-1.568,-6.034
H21,-4.150,5.571,-3.030
H22,-0.413,4.511,-0.430

Double bond: O1=C2
Aromatic bonds: C5:C6, C5:C10, C6:C7, C7:N8, N8:C9, C9:C10

Angles: O1–C2–C3 123°, C2–C3–C4 113°, C2–C3–C11 109°, C4–C3–C11 112°, C3–C4–C5 111°, C4–C5–C6 122°, C4–C5–C10 120°, C6–C5–C10 117°, C5–C6–C7 119°, C6–C7–N8 124°, C7–N8–C9 117°, N8–C9–C10 124°, C5–C10–C9 119°, C3–C11–F12 111°, C3–C11–F13 112°, C3–C11–F14 111°, F12–C11–F13 107°, F12–C11–F14 107°, F13–C11–F14 107°